Conformers, computed (gas phase, atoms numbered as in the SMILES, hydrogens last, machine-learned potential, ±0.4 kJ/mol):

N#CC[C@H](C=O)CCF

conformer: shape | energy above the lowest (kJ/mol)
1: C2-C3-C4-C5 -175°; C3-C4-C5-O6 -8°; C3-C4-C7-C8 -160°; C4-C7-C8-F9 -62° | 0.00
2: C2-C3-C4-C5 -58°; C3-C4-C5-O6 -117°; C3-C4-C7-C8 -166°; C4-C7-C8-F9 61° | 2.44
3: C2-C3-C4-C5 73°; C3-C4-C5-O6 -134°; C3-C4-C7-C8 -53°; C4-C7-C8-F9 -53° | 2.48
4: C2-C3-C4-C5 -64°; C3-C4-C5-O6 -137°; C3-C4-C7-C8 58°; C4-C7-C8-F9 -71° | 3.35
5: C2-C3-C4-C5 -161°; C3-C4-C5-O6 0°; C3-C4-C7-C8 -67°; C4-C7-C8-F9 -173° | 5.41

17
N#CC[C@H](C=O)CCF conformer 1, 0.00 kJ/mol
N 0.1189 2.8015 1.9379
C 0.6953 2.0231 1.3063
C 1.3695 1.0081 0.5001
C 0.4602 -0.1998 0.2623
C 1.2456 -1.2771 -0.4582
O 2.3580 -1.0953 -0.8926
C -0.8017 0.1852 -0.5262
C -1.9438 -0.7893 -0.3930
F -1.5867 -2.0358 -0.8997
H 2.2856 0.7021 1.0014
H 1.6657 1.4474 -0.4519
H 0.1479 -0.6149 1.2263
H 0.7384 -2.2439 -0.5795
H -0.5548 0.3248 -1.5806
H -1.1646 1.1454 -0.1517
H -2.2204 -0.9327 0.6515
H -2.8129 -0.4489 -0.9526

17
N#CC[C@H](C=O)CCF conformer 2, 2.44 kJ/mol
N 2.0212 1.5130 2.8503
C 1.1015 1.3508 2.1692
C -0.0401 1.1174 1.2838
C 0.2167 -0.0065 0.2635
C 1.4354 0.3426 -0.5661
O 1.4031 0.5255 -1.7589
C -1.0181 -0.2388 -0.5944
C -0.9511 -1.5271 -1.3789
F -0.8668 -2.5982 -0.4923
H -0.2750 2.0484 0.7660
H -0.9014 0.8572 1.8976
H 0.4593 -0.9144 0.8231
H 2.3804 0.4412 -0.0063
H -1.9034 -0.2661 0.0428
H -1.1359 0.5860 -1.2992
H -0.0762 -1.5631 -2.0236
H -1.8496 -1.6680 -1.9766

17
N#CC[C@H](C=O)CCF conformer 3, 2.48 kJ/mol
N -1.2206 0.7713 2.6323
C -0.3487 0.8245 1.8751
C 0.7312 0.8636 0.8881
C 0.2380 0.5115 -0.5243
C -0.5773 1.6566 -1.0833
O -1.6391 1.5273 -1.6353
C -0.5198 -0.8053 -0.6140
C 0.2401 -1.9651 -0.0200
F 1.5163 -2.0267 -0.5771
H 1.1722 1.8610 0.8964
H 1.5086 0.1669 1.1974
H 1.1377 0.4552 -1.1455
H -0.1226 2.6583 -0.9630
H -0.7473 -1.0056 -1.6597
H -1.4765 -0.7167 -0.0952
H 0.3641 -1.8669 1.0583
H -0.2565 -2.9098 -0.2303

17
N#CC[C@H](C=O)CCF conformer 4, 3.35 kJ/mol
N -0.9838 3.5571 0.4900
C -1.0268 2.4127 0.3320
C -1.0279 0.9608 0.1486
C 0.3400 0.3476 0.5047
C 1.4063 0.8583 -0.4422
O 2.2520 0.1557 -0.9401
C 0.3256 -1.1746 0.5884
C -0.1258 -1.8879 -0.6644
F -1.4963 -1.6971 -0.8542
H -1.7995 0.5304 0.7847
H -1.3065 0.7334 -0.8789
H 0.6179 0.7434 1.4879
H 1.3777 1.9412 -0.6531
H 1.3386 -1.5124 0.8090
H -0.3131 -1.4887 1.4150
H 0.3832 -1.5199 -1.5526
H 0.0382 -2.9599 -0.5749

N#CC[C@H](C=O)CCc1ccccc1

1: C2-C3-C4-C5 -179°; C3-C4-C5-O6 8°; C3-C4-C7-C8 52°; C4-C7-C8-C9 58°; C7-C8-C9-C10 -116° | 0.00
2: C2-C3-C4-C5 -166°; C3-C4-C5-O6 -2°; C3-C4-C7-C8 -79°; C4-C7-C8-C9 -61°; C7-C8-C9-C10 -68° | 0.03
3: C2-C3-C4-C5 -178°; C3-C4-C5-O6 -2°; C3-C4-C7-C8 73°; C4-C7-C8-C9 -63°; C7-C8-C9-C10 -61° | 1.69
4: C2-C3-C4-C5 -173°; C3-C4-C5-O6 -9°; C3-C4-C7-C8 -149°; C4-C7-C8-C9 -60°; C7-C8-C9-C10 -71° | 4.74
5: C2-C3-C4-C5 -158°; C3-C4-C5-O6 -1°; C3-C4-C7-C8 -62°; C4-C7-C8-C9 -174°; C7-C8-C9-C10 -82° | 6.98

N#CC[C@H](C=O)CO

1: C2-C3-C4-C5 -175°; C3-C4-C5-O6 11°; C3-C4-C7-O8 62°; C4-C7-O8-H15 -174° | 0.00
2: C2-C3-C4-C5 -59°; C3-C4-C5-O6 -123°; C3-C4-C7-O8 59°; C4-C7-O8-H15 72°; hydrogen bond O8-H···O6 2.23 Å | 0.23
3: C2-C3-C4-C5 -174°; C3-C4-C5-O6 0°; C3-C4-C7-O8 -176°; C4-C7-O8-H15 177° | 5.18
4: C2-C3-C4-C5 -170°; C3-C4-C5-O6 -126°; C3-C4-C7-O8 -176°; C4-C7-O8-H15 -69°; hydrogen bond O8-H···O6 2.20 Å | 5.33
5: C2-C3-C4-C5 65°; C3-C4-C5-O6 -137°; C3-C4-C7-O8 -170°; C4-C7-O8-H15 -69°; hydrogen bond O8-H···O6 2.18 Å | 5.49

15
N#CC[C@H](C=O)CO conformer 1, 0.00 kJ/mol
N -2.2785 -0.1128 -2.2879
C -1.6388 0.3994 -1.4724
C -0.8117 0.9909 -0.4233
C -0.2837 -0.0815 0.5284
C 0.4769 0.5594 1.6679
O 0.4740 1.7409 1.9004
C 0.5980 -1.1055 -0.1623
O 1.7133 -0.3996 -0.6813
H 0.0258 1.5120 -0.8830
H -1.3940 1.7271 0.1262
H -1.1212 -0.6248 0.9795
H 1.0425 -0.1440 2.3048
H 0.0355 -1.6025 -0.9551
H 0.9155 -1.8603 0.5632
H 2.2465 -0.9987 -1.2051

15
N#CC[C@H](C=O)CO conformer 2, 0.23 kJ/mol
N 0.1427 -3.3527 -0.7305
C 0.4082 -2.3384 -0.2432
C 0.6917 -1.0371 0.3607
C -0.4695 -0.0452 0.1813
C -0.7635 0.1636 -1.2875
O -0.7357 1.2494 -1.8201
C -0.1645 1.2760 0.8732
O 1.0103 1.8766 0.3690
H 0.8789 -1.1849 1.4237
H 1.6007 -0.6247 -0.0746
H -1.3690 -0.4889 0.6218
H -1.0038 -0.7403 -1.8705
H -1.0227 1.9426 0.7707
H 0.0049 1.1019 1.9349
H 0.7911 2.2021 -0.5089

15
N#CC[C@H](C=O)CO conformer 3, 5.18 kJ/mol
N -0.5397 -2.1070 -2.4675
C 0.0388 -1.7173 -1.5455
C 0.7439 -1.1873 -0.3800
C 0.3708 0.2685 -0.1116
C 1.2199 0.8252 1.0081
O 2.0588 0.1774 1.5876
C -1.1067 0.4264 0.2258
O -1.3610 1.8148 0.3532
H 0.5088 -1.8037 0.4875
H 1.8165 -1.2734 -0.5400
H 0.5626 0.8795 -0.9986
H 1.0186 1.8719 1.2773
H -1.7068 -0.0163 -0.5721
H -1.3284 -0.1028 1.1588
H -2.2961 1.9440 0.5167

15
N#CC[C@H](C=O)CO conformer 4, 5.33 kJ/mol
N 2.6765 -0.7171 -1.8994
C 2.1158 -0.2553 -1.0005
C 1.3786 0.3263 0.1198
C -0.1339 0.3564 -0.1468
C -0.7902 1.1824 0.9333
O -1.7044 0.7940 1.6201
C -0.7348 -1.0397 -0.2332
O -2.1016 -1.0049 -0.5714
H 1.5913 -0.2591 1.0157
H 1.7590 1.3340 0.2909
H -0.3105 0.8817 -1.0911
H -0.3799 2.1989 1.0757
H -0.2303 -1.6035 -1.0160
H -0.5728 -1.5591 0.7168
H -2.5630 -0.6350 0.1863